Reaction enthalpies from bond strengths, computed (isolated molecules, 298.15 K, bond dissociation enthalpies in kJ/mol, ±2 kJ/mol):

COC1CCN(S(C)(=O)=O)CC1 + chloromethane (CCl) → dimethyl sulfone (CS(C)(=O)=O) + COC1CCN(Cl)CC1; broken S-N in COC1CCN(S(C)(=O)=O)CC1 305, C-Cl in chloromethane (CCl) 350; formed S-C in dimethyl sulfone (CS(C)(=O)=O) 302, N-Cl in COC1CCN(Cl)CC1 248; ΔH 655 - 550 = 105 kJ/mol

COC1CCN(C#N)C(=O)C1 + hydrogen sulfide (S) → COC1CCN(S)C(=O)C1 + hydrogen cyanide (C#N); broken N-C in COC1CCN(C#N)C(=O)C1 477, S-H in hydrogen sulfide (S) 380; formed N-S in COC1CCN(S)C(=O)C1 286, C-H in hydrogen cyanide (C#N) 528; ΔH 857 - 814 = 43 kJ/mol